Conformers, computed (isolated molecules, atoms numbered as in the SMILES, hydrogens last, ±0.1 kcal/mol):

COC[C@H]1C=CCC[C@H]1C(C)=O:

conformer: shape, ΔE (kcal/mol)
1: C1-O2-C3-C4 158°; O2-C3-C4-C5 159°; C8-C9-C10-C11 -156°, 0.00
2: C1-O2-C3-C4 177°; O2-C3-C4-C5 -174°; C8-C9-C10-C11 -94°, 1.64
3: C1-O2-C3-C4 -176°; O2-C3-C4-C5 61°; C8-C9-C10-C11 -169°, 2.03
4: C1-O2-C3-C4 -75°; O2-C3-C4-C5 180°; C8-C9-C10-C11 12°, 2.10
5: C1-O2-C3-C4 179°; O2-C3-C4-C5 -76°; C8-C9-C10-C11 0°, 2.86

Nc1ccc([C@H]2C(=O)N[C@H]2Cl)cc1:

1: H14-N1-C2-C3 -26°; C4-C5-C6-C7 -15°, 0.00
2: H14-N1-C2-C3 -26°; C4-C5-C6-C7 178°, 0.10

COc1ccc(/C=C/C(=O)CC2CCC2)cc1:

1: C1-O2-C3-C4 0°; C5-C6-C7-C8 179°; C7-C8-C9-O10 -1°; C8-C9-C11-C12 -177°; C9-C11-C12-C13 175°, 0.00
2: C1-O2-C3-C4 180°; C5-C6-C7-C8 178°; C7-C8-C9-O10 179°; C8-C9-C11-C12 -177°; C9-C11-C12-C13 175°, 0.13
3: C1-O2-C3-C4 179°; C5-C6-C7-C8 173°; C7-C8-C9-O10 -2°; C8-C9-C11-C12 -176°; C9-C11-C12-C13 176°, 0.31
4: C1-O2-C3-C4 1°; C5-C6-C7-C8 -174°; C7-C8-C9-O10 -178°; C8-C9-C11-C12 82°; C9-C11-C12-C13 168°, 0.38

CP(C)Cc1cccc(-c2ccc(C#N)cc2)c1:

1: C1-P2-C4-C5 -51°; P2-C4-C5-C6 -91°; C8-C9-C10-C11 -38°, 0.00
2: C1-P2-C4-C5 71°; P2-C4-C5-C6 -106°; C8-C9-C10-C11 -39°, 0.12
3: C1-P2-C4-C5 -171°; P2-C4-C5-C6 -78°; C8-C9-C10-C11 -39°, 0.29
4: C1-P2-C4-C5 -70°; P2-C4-C5-C6 -74°; C8-C9-C10-C11 -142°, 0.30
5: C1-P2-C4-C5 -171°; P2-C4-C5-C6 103°; C8-C9-C10-C11 -39°, 0.38

C=C(CCC[C@H]1CC[C@@H](C(C)(C)C)N1)c1cc(CN)no1:

1: C1-C2-C3-C4 -107°; C2-C3-C4-C5 66°; C3-C4-C5-C6 -176°; C4-C5-C6-C7 -177°; C8-C9-C10-C11 -62°, 0.00
2: C1-C2-C3-C4 9°; C2-C3-C4-C5 74°; C3-C4-C5-C6 -158°; C4-C5-C6-C7 -50°; C8-C9-C10-C11 -66°, 0.72
3: C1-C2-C3-C4 -111°; C2-C3-C4-C5 57°; C3-C4-C5-C6 62°; C4-C5-C6-C7 62°; C8-C9-C10-C11 58°, 0.92
4: C1-C2-C3-C4 -116°; C2-C3-C4-C5 61°; C3-C4-C5-C6 70°; C4-C5-C6-C7 166°; C8-C9-C10-C11 66°, 1.09
5: C1-C2-C3-C4 104°; C2-C3-C4-C5 173°; C3-C4-C5-C6 61°; C4-C5-C6-C7 60°; C8-C9-C10-C11 58°, 1.29

CN(C)CC(=O)[C@H](O)c1ccc([N+](=O)[O-])cc1:

1: C1-N2-C4-C5 -166°; N2-C4-C5-O6 -137°; C4-C5-C7-O8 -178°; C5-C7-O8-H27 -2°; C5-C7-C9-C10 85°; hydrogen bond O8-H···O6 1.96 Å, 0.00
2: C1-N2-C4-C5 -165°; N2-C4-C5-O6 -139°; C4-C5-C7-O8 20°; C5-C7-O8-H27 -52°; C5-C7-C9-C10 -54°; hydrogen bond O8-H···N2 1.93 Å, 0.42
3: C1-N2-C4-C5 -73°; N2-C4-C5-O6 113°; C4-C5-C7-O8 17°; C5-C7-O8-H27 29°; C5-C7-C9-C10 -66°; hydrogen bond O8-H···N2 1.91 Å, 1.31
4: C1-N2-C4-C5 -63°; N2-C4-C5-O6 -7°; C4-C5-C7-O8 179°; C5-C7-O8-H27 5°; C5-C7-C9-C10 82°; hydrogen bond O8-H···O6 1.95 Å, 2.97